Geometry (calculated, gas phase, Å, at the energy minimum):

CN[C@]1(C(=O)OC)CCCC[C@@H]1O[C@@H](c1cccnc1)C(F)(F)F, C16H21F3N2O3:

Rotational constants (GHz): 0.319, 0.189, 0.172

45
C16H21F3N2O3
H -1.6073 -3.7680 -2.1039
O -2.3645 1.6384 -0.0567
N 1.7417 -3.7683 -2.4444
F 1.3674 1.9828 -2.9824
C -1.8392 0.5648 0.5411
C 1.9445 -2.4627 -2.2584
O -2.3472 -0.5303 0.5027
C 1.2590 -0.0815 -1.8444
F -0.2549 0.6707 -3.5110
C 1.0221 0.7037 -3.1288
H -0.6215 2.9779 3.1248
H -0.0941 2.5744 0.2778
H -0.8788 -0.7479 2.5981
C 0.9293 -1.5409 -2.0255
H 2.3269 0.0277 -1.6290
C 0.8246 0.3629 3.3252
H -3.8689 2.3376 -1.1992
H 2.6153 -0.5005 0.4916
H -0.5819 4.1643 1.8325
H 2.2599 1.1463 1.0381
H 1.6074 -1.4606 2.5003
H 0.3302 -5.2566 -2.5425
C -3.5673 1.3803 -0.7904
O 0.4697 0.5660 -0.8816
H 2.9764 -2.1309 -2.2978
H -1.2947 0.8247 3.2453
C -0.4985 0.8520 1.2365
N -0.0921 2.2432 1.2321
H -4.3336 0.9799 -0.1322
C 1.8622 -0.3965 2.5062
H 0.7635 -0.0518 4.3320
H -1.1962 -1.3272 -1.7555
H 0.1937 -1.0040 0.4323
H -1.9493 3.0510 1.9526
C -0.6081 -3.3606 -2.1502
C -0.3813 -2.0060 -1.9650
C 0.4784 -4.1952 -2.3916
F 1.7591 0.1970 -4.1211
C -0.8654 3.1426 2.0759
H 1.1309 1.4063 3.4178
H 2.8475 -0.3099 2.9640
C 1.9171 0.1118 1.0659
C -0.5455 0.2888 2.6621
C 0.5357 0.0358 0.4448
H -3.3722 0.6684 -1.5881

O=C(O)c1nc(Cc2ccccc2)cs1, C11H9NO2S:

Rotational constants (GHz): 1.097, 0.291, 0.255

24
C11H9NO2S
H 1.1564 0.5310 1.8805
C -0.5024 2.5080 -0.1350
C 1.5332 -0.3500 -0.0014
C 1.3048 -3.9452 -0.3870
C -0.2938 1.2810 0.4889
H -3.5225 0.2485 0.6624
H -3.8768 2.4341 -0.4453
C -2.6782 0.8850 0.4377
C 1.5756 -2.4900 -0.5229
C 1.1050 0.8209 0.8306
H 0.4130 -3.4208 1.1700
O 1.6885 -4.7615 -1.1771
C -1.7874 2.9250 -0.4702
C -1.3952 0.4726 0.7737
H 1.8037 1.6429 0.6797
C 2.2749 -0.2956 -1.1518
N 1.1418 -1.6164 0.3476
H -1.9338 3.8824 -0.9501
H -1.2411 -0.4848 1.2535
S 2.4859 -1.8522 -1.8189
H 2.6898 0.5782 -1.6252
O 0.5926 -4.2518 0.7024
C -2.8781 2.1133 -0.1858
H 0.3442 3.1454 -0.3564

N#CC[C@H]1C[C@@H]1/C=C/OC(F)(F)F, C8H8F3NO:

Rotational constants (GHz): 2.639, 0.252, 0.249

21
C8H8F3NO
H 1.0873 3.1366 -2.0596
F 1.1395 -2.9782 2.9082
C 0.2185 1.4733 0.4127
H -0.3116 2.3674 0.7069
N -1.9567 3.6558 -1.5007
H 1.4880 0.7799 -1.2427
C -0.9669 3.1165 -1.7570
C 0.0595 -1.5442 0.8316
H 0.9258 1.0998 1.1368
F -0.9612 -3.3261 2.6626
C 0.2250 -3.4863 2.0765
C -0.5363 0.4881 -0.4378
H -0.5859 -1.6050 -1.1375
H 0.2928 -1.0182 1.7452
F 0.4579 -4.7746 1.9339
C 0.2782 2.4056 -2.0462
H 0.2005 1.9851 -3.0494
C -0.3612 -0.9721 -0.2876
C 0.5707 1.3145 -1.0378
H -1.5362 0.7994 -0.7164
O 0.2723 -2.9173 0.8580

N#CC[C@H]1C[C@@H]1/C=C\OC(F)(F)F, C8H8F3NO:

Rotational constants (GHz): 1.513, 0.383, 0.346

21
C8H8F3NO
H -1.2418 2.2579 1.0062
H 1.3871 -0.1574 0.3943
O -0.9292 -1.0325 1.2500
F -2.6934 -1.9795 2.2190
H 1.4357 2.1621 -1.6552
C 1.1982 1.7496 -0.6854
C -0.9208 1.2645 0.7226
C -1.3640 -1.9556 2.1281
H 0.8573 -1.6112 -1.5857
H -1.8354 0.4255 2.4525
C 0.9749 -0.0952 -3.0033
H 1.5911 2.2919 0.1613
C 1.3822 -0.6648 -1.7192
H 2.4491 -0.8835 -1.7714
C -0.1547 1.0962 -0.5329
N 0.6400 0.3861 -3.9995
H -0.7495 1.0845 -1.4390
F -0.8934 -1.7436 3.3586
F -0.9463 -3.1355 1.7148
C 1.0888 0.2593 -0.5567
C -1.2758 0.2813 1.5412

C1C[C@H]2C[C@H]2CN1, C6H11N:

Rotational constants (GHz): 3.961, 3.079, 2.112

18
C6H11N
C -0.3115 1.3072 0.6492
H -0.4545 1.1417 1.7197
H 1.7998 1.4214 -0.0080
C 1.0156 0.7106 0.2092
C -0.3044 -1.1683 -1.0198
C 1.0195 -0.5546 -0.6159
H 2.5186 -0.7345 1.0165
H -2.4329 0.9984 0.3633
H -1.5127 1.1050 -1.1294
H -0.2445 -2.2567 -0.9819
C 1.4678 -0.5930 0.8135
H 1.8006 -0.6388 -1.3600
H -1.4095 -1.1592 0.6969
H -0.2951 2.3879 0.5008
H -0.5140 -0.8930 -2.0565
N -1.4493 -0.7417 -0.2251
H 0.8010 -1.0432 1.5379
C -1.4945 0.7109 -0.1104

C#C[C@H]([C@H](CO)[P@](Oc1nnno1)[C@H](NC(C)=O)C(C)=O)[N+](=O)[O-], C11H14N5O7P:

Rotational constants (GHz): 0.274, 0.202, 0.148

38
C11H14N5O7P
C -1.4863 3.2978 -1.3657
H -1.2056 -4.5907 -1.8089
C 1.8434 -0.8454 0.3857
C -2.3577 3.3209 -2.1951
P -0.6047 0.4888 -0.1653
H -0.9284 -2.2148 0.2995
O -1.4611 0.3457 3.5190
C 0.5719 -0.9138 -0.4653
H 2.1904 -2.8486 0.9930
C -1.2144 -0.0805 2.3012
O 2.6529 0.0284 0.1706
O 1.2279 -3.1938 -1.7875
O -0.1045 3.8592 1.8084
C 0.4546 1.9664 -0.4993
H 2.1923 3.0928 -2.9442
H 1.8553 1.1166 -1.8683
N -0.9012 3.4054 1.0074
H -1.2647 -4.4182 -0.0484
C -0.6031 -4.4714 -0.9101
H 0.3311 1.6420 -2.6392
O -0.4301 0.6332 1.5413
N -2.3049 -0.6840 4.0586
N -0.1648 -2.1486 -0.3582
O -2.0309 3.0229 1.2581
H 1.2481 2.0272 0.2470
H -3.1411 3.3492 -2.9118
C 2.0255 -1.8765 1.4596
O 1.6580 3.1589 -2.1515
H 1.1302 -1.9617 2.0757
N -1.7788 -1.2218 2.0152
H 0.8974 -0.8102 -1.5051
H 0.0486 -5.3360 -0.8256
H 2.8846 -1.6080 2.0655
H 0.2803 4.1012 -0.5535
C 1.0880 1.8882 -1.8862
C 0.2458 -3.2382 -1.0663
N -2.4545 -1.5405 3.1635
C -0.3894 3.2577 -0.4138